Computed conformers of O=C(Nc1nn[nH]n1)c1ccncn1 (isolated molecules, atoms numbered as in the SMILES, hydrogens last, from a machine-learned potential, ±0.004 eV)

| conformer | shape | energy above the lowest (eV) |
| --- | --- | --- |
| 1 | O1-C2-N3-C4 0°; C2-N3-C4-N5 180°; O1-C2-C9-C10 -1° | 0.000 |
| 2 | O1-C2-N3-C4 0°; C2-N3-C4-N5 0°; O1-C2-C9-C10 0° | 0.072 |
| 3 | O1-C2-N3-C4 -160°; C2-N3-C4-N5 35°; O1-C2-C9-C10 32° | 0.260 |
| 4 | O1-C2-N3-C4 -160°; C2-N3-C4-N5 -153°; O1-C2-C9-C10 35° | 0.271 |